# Electron affinities of radicals, computed (gas phase, 298.15 K, ±0.6 kcal/mol)

radical,anion,electron affinity (kcal/mol)
Cc1ccc(N2C=C[N]C=C2)cc1,Cc1ccc(N2C=C[N-]C=C2)cc1,21.2
NCCC([CH]C=O)CN,NCCC([CH-]C=O)CN,49.6
CC(C)C1=CN=N[N]1,CC(C)c1cnn[n-]1,76.1
COC(=O)c1cc([O])cc(OC)n1,COC(=O)c1cc([O-])cc(OC)n1,75.1
[CH2]C(=O)NC1CCCC(C2CC2)N1,[CH2-]C(=O)NC1CCCC(C2CC2)N1,41.3
CC(=O)[N]C1CCCC(C2CC2)N1,CC(=O)[N-]C1CCCC(C2CC2)N1,67.3
CC(=O)NC1CCCC(C2CC2)[N]1,CC(=O)NC1CCCC(C2CC2)[N-]1,34.0
C=CC[N]C(=O)COO,C=CC[N-]C(=O)COO,79.5
C=CCNC(=O)CO[O],C=CCNC(=O)CO[O-],54.3